Calculated conformers of CO/C(CBr)=N\CC=O (isolated molecules, atoms numbered as in the SMILES, hydrogens last, ±0.4 kJ/mol)

conformer	shape	relative energy (kJ/mol)
1	C1-O2-C3-C4 30°; O2-C3-C4-Br5 65°; C3-N6-C7-C8 69°; N6-C7-C8-O9 -10°	0.0
2	C1-O2-C3-C4 14°; O2-C3-C4-Br5 73°; C3-N6-C7-C8 174°; N6-C7-C8-O9 -166°	3.5
3	C1-O2-C3-C4 -17°; O2-C3-C4-Br5 -72°; C3-N6-C7-C8 79°; N6-C7-C8-O9 158°	5.9
4	C1-O2-C3-C4 -15°; O2-C3-C4-Br5 -72°; C3-N6-C7-C8 -64°; N6-C7-C8-O9 172°	6.0
5	C1-O2-C3-C4 -10°; O2-C3-C4-Br5 -75°; C3-N6-C7-C8 76°; N6-C7-C8-O9 -8°	7.0